## Calculated conformers (isolated molecules, atoms numbered as in the SMILES, hydrogens last, machine-learned potential, ±0.1 kcal/mol)

### CP(C)[C@@H]1C=CC2=CC=C[C@@H]21

| conformer | shape | ΔE (kcal/mol) |
| --- | --- | --- |
| 1 | C1-P2-C4-C5 -53° | 0.00 |
| 2 | C1-P2-C4-C5 -163° | 0.97 |
| 3 | C1-P2-C4-C5 74° | 1.18 |

### C[S@@](=O)[C@@H]1C=CC2=CC=C[C@@H]21

| conformer | shape | ΔE (kcal/mol) |
| --- | --- | --- |
| 1 | C1-S2-C4-C5 63° | 0.00 |
| 2 | C1-S2-C4-C5 -165° | 0.74 |
| 3 | C1-S2-C4-C5 -64° | 1.61 |

### C[S@@](=O)[C@H]1C=CC2=CC=C[C@@H]21

| conformer | shape | ΔE (kcal/mol) |
| --- | --- | --- |
| 1 | C1-S2-C4-C5 178° | 0.00 |
| 2 | C1-S2-C4-C5 73° | 0.95 |
| 3 | C1-S2-C4-C5 -50° | 1.47 |

### C[S@@](=O)[C@H]1C=CC2=CC=C[C@H]21

| conformer | shape | ΔE (kcal/mol) |
| --- | --- | --- |
| 1 | C1-S2-C4-C5 -54° | 0.00 |
| 2 | C1-S2-C4-C5 63° | 0.65 |
| 3 | C1-S2-C4-C5 173° | 3.70 |

### ClC[C@@H]1C=CC2=CC=C[C@@H]21

| conformer | shape | ΔE (kcal/mol) |
| --- | --- | --- |
| 1 | Cl1-C2-C3-C4 -65° | 0.00 |
| 2 | Cl1-C2-C3-C4 -171° | 0.21 |
| 3 | Cl1-C2-C3-C4 57° | 1.90 |

### FC(F)(F)O[C@@H]1C=CC2=CC=C[C@@H]21

| conformer | shape | ΔE (kcal/mol) |
| --- | --- | --- |
| 1 | F1-C2-O5-C6 -65°; C2-O5-C6-C7 -95° | 0.00 |
| 2 | F1-C2-O5-C6 51°; C2-O5-C6-C7 34° | 2.44 |
| 3 | F1-C2-O5-C6 -25°; C2-O5-C6-C7 76° | 4.98 |